# Heats of reaction, calculated (isolated molecules, 298.15 K, from a machine-learned potential, ±0.7 kcal/mol)

reaction: reaction enthalpy (kcal/mol), ΔG (kcal/mol)
- C=CCC=CC(C=O)c1ccc(C)cc1 + Br → C=CCCC(Br)C(C=O)c1ccc(C)cc1: -18.3, -6.2
- C=CCC=CC(C=O)c1ccc(C)cc1 + ClCl → C=CCC=CC(Cl)(C=O)c1ccc(C)cc1 + Cl: -28.5, -27.4
- C=CCC=CC(C=O)c1ccc(C)cc1 + [H][H] → C=CCC=CC(CO)c1ccc(C)cc1: -18.4, -9.2
- C=CCC=CC(C=O)c1ccc(C)cc1 + O[N+](=O)[O-] → C=CCC=CC(C=O)c1ccc(C)c([N+](=O)[O-])c1 + O: -28.4, -25.8
- C=CCC=CCC=O + CO → C=CCC=CCC(O)OC: -12.7, 0.3
- C=CCC=CCC=O + C=CC=C → C=CCC1CC=CCC1CC=O: -39.3, -23.5
- C=CCC=CCC=O + C#N → C=CCC=CCC(O)C#N: -15.1, -3.3
- C=CCC=CCC=O + Br → O=CCC=CCCCBr: -17.5, -5.9
- CC#CC(C=O)C=CB(O)O + Br → CC#CC(C=O)C(Br)CB(O)O: -14.5, -4.7
- CC#CC(C=O)C=CB(O)O + CO → CC#CC(C=CB(O)O)C(O)OC: -12.2, -0.3
- CC#CC(C=O)C=CB(O)O + ClCl → CC#CC(Cl)(C=O)C=CB(O)O + Cl: -25.2, -25.9
- CC#CC(C=O)C=CB(O)O + C=CC=C → CC#CC(C=O)C1CC=CCC1B(O)O: -38.0, -22.8
- CC#CC(C=O)C=CC#N + O → CC#CC(C=O)C=CC(N)=O: -18.1, -7.4
- CC#CC(C=O)C=CC#N + Br → CC#CC(C=O)C(Br)CC#N: -15.9, -4.6
- CC#CC(C=O)C=CC#N + O → CC#CC(C=CC#N)C(O)O: -9.4, 2.5
- CC#CC(C=O)C=CC#N + ClCl → CC#CC(Cl)(C=O)C=CC#N + Cl: -25.9, -25.2
- CC#CC(C=O)C=CCCl + C#N → CC#CC(C=CCCl)C(O)C#N: -14.8, -3.3
- CC#CC(C=O)C=CCCl + CN → CC#CC(C=CCCl)C=NC + O: -5.5, -4.0
- CC#CC(C=O)C=CCCl + [H][H] → CC#CC(C=O)CCCCl: -30.1, -21.1
- CC#CC(C=O)C=CCCl + [H][H] → CC=CC(C=O)C=CCCl: -39.4, -29.7
- CC#CC(C=O)C=CNC(C)=O + O → CC#CC(C=O)C(O)CNC(C)=O: -9.2, 2.0
- CC#CC(C=O)C=CNC(C)=O + C=CC=C → CC#CC(C=O)C1CC=CCC1NC(C)=O: -39.3, -23.8
- CC#CC(C=O)C=CNC(C)=O + O → CC#CC(C=CNC(C)=O)C(O)O: -6.2, 4.7
- CC#CC(C=O)C=CNC(C)=O + O → CC#CC(C=O)CC(O)NC(C)=O: -9.8, 2.4
- CC#CC(C=O)C=Cc1ccco1 + NO → CC#CC(C=Cc1ccco1)C=NO + O: -12.6, -10.9
- CC#CC(C=O)C=Cc1ccco1 + O → CC#CC(C=Cc1ccco1)C(O)O: -8.3, 3.5
- CC#CC(C=O)C=Cc1ccco1 + O[N+](=O)[O-] → CC#CC(C=O)C=Cc1ccc([N+](=O)[O-])o1 + O: -25.4, -23.7
- CC#CC(C=O)C=Cc1ccco1 + C → CC#CCC=O + CC=Cc1ccco1: 3.4, 0.8
- CC#CC=CC(C=O)[Si](C)(C)C + C#N → CC#CC=CC(C(O)C#N)[Si](C)(C)C: -10.1, 0.9
- CC#CC=CC(C=O)[Si](C)(C)C + O → CC#CC=CC(C(O)O)[Si](C)(C)C: -3.9, 7.6
- CC#CC=CC(C=O)[Si](C)(C)C + C=CC=C → CC#CC1CC=CCC1C(C=O)[Si](C)(C)C: -33.4, -18.1
- CC#CC=CC(C=O)[Si](C)(C)C + ClCl → C[Si](C)(C)C(C=O)C=CC#CCCl + Cl: -25.0, -23.6